# Calculated vibrations (isolated molecules, harmonic)

## O=[N+]([O-])/C=C/C=C/C(=N\OCOc1nnc[nH]1)C1CCCCC1, C14H19N5O4

Harmonic vibrations (cm^-1): 19, 22, 32, 38, 44, 56, 67, 84, 102, 108, 136, 164, 190, 212, 229, 243, 259, 283, 294, 318, 335, 355, 371, 404, 440, 444, 471, 497, 501, 516, 588, 633, 656, 669, 706, 717, 726, 735, 760, 800, 817, 829, 861, 864, 894, 900, 913, 917, 941, 950, 966, 985, 992, 1005, 1024, 1031, 1047, 1053, 1062, 1072, 1094, 1099, 1121, 1127, 1162, 1178, 1189, 1210, 1234, 1248, 1253, 1266, 1295, 1300, 1313, 1329, 1337, 1337, 1353, 1369, 1370, 1382, 1382, 1388, 1388, 1392, 1404, 1434, 1473, 1487, 1488, 1491, 1493, 1497, 1510, 1556, 1576, 1622, 1632, 1650, 1683, 3017, 3019, 3021, 3024, 3026, 3044, 3073, 3078, 3079, 3080, 3086, 3100, 3152, 3178, 3188, 3227, 3231, 3280, 3676
Zero-point energy: 891 kJ/mol
Entropy at 298.15 K (vibrations below 60 cm^-1 counted as 60): 647.1 J/(mol K)
Rotational constants (GHz): 0.270, 0.157, 0.112

## O=[N+]([O-])/C=C/C=C\C(=N/OCOc1nnc[nH]1)C1CCCCC1, C14H19N5O4

Harmonic vibrations (cm^-1): 17, 25, 32, 45, 48, 68, 78, 86, 110, 118, 132, 153, 180, 200, 231, 241, 256, 277, 312, 338, 353, 370, 392, 425, 434, 451, 478, 502, 508, 512, 585, 622, 666, 670, 701, 723, 727, 740, 762, 799, 802, 819, 830, 860, 865, 878, 896, 911, 940, 947, 954, 974, 991, 1009, 1014, 1022, 1036, 1054, 1061, 1069, 1094, 1107, 1114, 1120, 1128, 1169, 1189, 1209, 1223, 1248, 1260, 1265, 1276, 1294, 1301, 1311, 1330, 1337, 1340, 1370, 1380, 1383, 1385, 1389, 1392, 1401, 1431, 1436, 1475, 1487, 1488, 1491, 1494, 1498, 1511, 1553, 1571, 1617, 1637, 1672, 1693, 3015, 3019, 3019, 3025, 3027, 3042, 3071, 3075, 3079, 3081, 3086, 3106, 3168, 3184, 3186, 3195, 3254, 3278, 3654
Zero-point energy: 891 kJ/mol
Entropy at 298.15 K (vibrations below 60 cm^-1 counted as 60): 640.3 J/(mol K)
Rotational constants (GHz): 0.449, 0.161, 0.135

## O=[N+]([O-])/C=C/C=C\C(=N\OCOc1nnc[nH]1)C1CCCCC1, C14H19N5O4

Harmonic vibrations (cm^-1): 19, 21, 30, 46, 65, 70, 75, 93, 117, 125, 143, 151, 181, 197, 223, 230, 236, 277, 325, 331, 346, 368, 382, 411, 438, 472, 480, 500, 505, 574, 583, 612, 634, 682, 725, 728, 741, 764, 798, 801, 804, 816, 835, 854, 862, 898, 910, 919, 942, 962, 964, 983, 992, 1012, 1019, 1044, 1052, 1056, 1071, 1074, 1095, 1117, 1121, 1124, 1136, 1148, 1168, 1210, 1215, 1235, 1251, 1268, 1284, 1294, 1298, 1307, 1314, 1337, 1363, 1368, 1379, 1384, 1389, 1390, 1396, 1414, 1430, 1452, 1482, 1490, 1491, 1496, 1499, 1512, 1513, 1560, 1570, 1622, 1624, 1660, 1688, 3003, 3016, 3017, 3026, 3040, 3044, 3077, 3078, 3079, 3082, 3099, 3108, 3157, 3161, 3179, 3214, 3250, 3279, 3586
Zero-point energy: 892 kJ/mol
Entropy at 298.15 K (vibrations below 60 cm^-1 counted as 60): 639.9 J/(mol K)
Rotational constants (GHz): 0.342, 0.156, 0.120

## O=[N+]([O-])CC1CCCCC1, C7H13NO2

Harmonic vibrations (cm^-1): 42, 66, 112, 166, 231, 284, 327, 410, 427, 442, 478, 531, 666, 746, 799, 812, 859, 871, 910, 930, 956, 977, 989, 1058, 1078, 1102, 1116, 1136, 1173, 1214, 1232, 1286, 1297, 1307, 1321, 1353, 1369, 1377, 1390, 1391, 1394, 1412, 1421, 1480, 1486, 1492, 1493, 1498, 1511, 1610, 3011, 3014, 3020, 3026, 3028, 3040, 3067, 3078, 3081, 3082, 3087, 3091, 3163
Zero-point energy: 531 kJ/mol
Entropy at 298.15 K (vibrations below 60 cm^-1 counted as 60): 402.9 J/(mol K)
Rotational constants (GHz): 2.872, 0.745, 0.676